Conformers, calculated (isolated molecules, atoms numbered as in the SMILES, hydrogens last, machine-learned potential, ±0.004 eV):

NCc1ccc(Cc2ccccc2)cn1:

conformer,shape,relative energy (eV)
1,H16-N1-C2-C3 50°; N1-C2-C3-C4 137°; C5-C6-C7-C8 53°; C6-C7-C8-C9 -120°,0.000
2,H16-N1-C2-C3 -52°; N1-C2-C3-C4 -131°; C5-C6-C7-C8 61°; C6-C7-C8-C9 -121°,0.001
3,H16-N1-C2-C3 -62°; N1-C2-C3-C4 123°; C5-C6-C7-C8 33°; C6-C7-C8-C9 -106°,0.004
4,H16-N1-C2-C3 -53°; N1-C2-C3-C4 -128°; C5-C6-C7-C8 118°; C6-C7-C8-C9 123°,0.018
5,H16-N1-C2-C3 56°; N1-C2-C3-C4 -180°; C5-C6-C7-C8 -61°; C6-C7-C8-C9 114°,0.023

NCc1ccc(N)nc1:

conformer,shape,relative energy (eV)
1,H10-N1-C2-C3 -177°; N1-C2-C3-C4 50°; C5-C6-N7-H16 -164°,0.000
2,H10-N1-C2-C3 58°; N1-C2-C3-C4 -84°; C5-C6-N7-H16 -29°,0.019
3,H10-N1-C2-C3 -61°; N1-C2-C3-C4 119°; C5-C6-N7-H16 29°,0.040

18
NCc1ccc(N)nc1 conformer 1, 0.000 eV
N 1.33 -0.06 -2.63
C 0.75 -1.10 -1.78
C 0.19 -0.50 -0.52
C -0.67 0.60 -0.55
C -1.18 1.10 0.63
C -0.80 0.50 1.84
N -1.33 0.92 3.04
N 0.03 -0.54 1.89
C 0.51 -1.01 0.73
H 1.67 -0.46 -3.49
H 2.12 0.36 -2.17
H 1.46 -1.89 -1.50
H -0.05 -1.57 -2.34
H -0.93 1.05 -1.50
H -1.86 1.94 0.63
H -0.81 0.60 3.84
H -1.59 1.89 3.09
H 1.18 -1.85 0.81

18
NCc1ccc(N)nc1 conformer 2, 0.019 eV
N 2.42 -1.61 1.06
C 1.49 -0.62 1.61
C 0.42 -0.13 0.67
C 0.65 0.89 -0.25
C -0.34 1.26 -1.13
C -1.57 0.59 -1.07
N -2.58 0.88 -1.97
N -1.82 -0.38 -0.19
C -0.83 -0.72 0.64
H 2.88 -1.23 0.24
H 1.89 -2.41 0.73
H 2.09 0.23 1.96
H 1.03 -1.05 2.50
H 1.61 1.40 -0.27
H -0.18 2.05 -1.86
H -2.60 1.82 -2.33
H -3.48 0.54 -1.68
H -1.08 -1.51 1.35

18
NCc1ccc(N)nc1 conformer 3, 0.040 eV
N -2.35 1.48 -1.09
C -1.38 1.74 -0.02
C -0.42 0.59 0.11
C 0.95 0.73 -0.09
C 1.79 -0.36 0.03
C 1.22 -1.60 0.35
N 1.99 -2.74 0.44
N -0.09 -1.76 0.55
C -0.88 -0.69 0.42
H -1.86 1.37 -1.97
H -2.98 2.26 -1.19
H -1.94 1.86 0.90
H -0.80 2.66 -0.17
H 1.36 1.70 -0.34
H 2.85 -0.28 -0.13
H 2.95 -2.61 0.71
H 1.53 -3.49 0.92
H -1.94 -0.86 0.57

NCc1ccc(O)nc1:

conformer,shape,relative energy (eV)
1,H10-N1-C2-C3 -59°; N1-C2-C3-C4 81°; C5-C6-O7-H16 179°,0.000
2,H10-N1-C2-C3 -66°; N1-C2-C3-C4 139°; C5-C6-O7-H16 180°,0.010
3,H10-N1-C2-C3 65°; N1-C2-C3-C4 47°; C5-C6-O7-H16 0°,0.189
4,H10-N1-C2-C3 58°; N1-C2-C3-C4 81°; C5-C6-O7-H16 0°,0.218
5,H10-N1-C2-C3 -66°; N1-C2-C3-C4 134°; C5-C6-O7-H16 1°,0.230

17
NCc1ccc(O)nc1 conformer 1, 0.000 eV
N -2.59 1.01 0.61
C -1.92 0.42 -0.55
C -0.48 0.06 -0.35
C -0.10 -1.13 0.30
C 1.23 -1.40 0.52
C 2.16 -0.46 0.08
O 3.47 -0.70 0.30
N 1.85 0.67 -0.53
C 0.54 0.91 -0.74
H -2.55 0.37 1.39
H -2.08 1.84 0.90
H -2.01 1.13 -1.38
H -2.49 -0.47 -0.84
H -0.86 -1.83 0.62
H 1.57 -2.30 1.01
H 3.95 0.05 -0.08
H 0.31 1.83 -1.26

17
NCc1ccc(O)nc1 conformer 2, 0.010 eV
N -2.64 0.42 0.71
C -1.87 0.32 -0.53
C -0.41 0.11 -0.25
C 0.37 -0.78 -1.00
C 1.72 -0.92 -0.73
C 2.25 -0.16 0.31
O 3.56 -0.28 0.59
N 1.54 0.68 1.04
C 0.24 0.81 0.77
H -2.61 -0.47 1.20
H -3.60 0.62 0.51
H -2.21 -0.48 -1.20
H -2.01 1.26 -1.07
H -0.09 -1.35 -1.79
H 2.35 -1.60 -1.28
H 3.73 0.32 1.32
H -0.32 1.49 1.39

17
NCc1ccc(O)nc1 conformer 3, 0.189 eV
N -2.43 1.19 -0.02
C -1.69 0.39 -0.99
C -0.34 0.02 -0.44
C -0.20 -0.49 0.85
C 1.06 -0.82 1.31
C 2.15 -0.64 0.46
O 3.42 -0.94 0.84
N 2.05 -0.16 -0.77
C 0.82 0.16 -1.19
H -1.96 2.07 0.13
H -3.35 1.40 -0.37
H -1.55 0.88 -1.96
H -2.27 -0.52 -1.18
H -1.07 -0.60 1.48
H 1.20 -1.21 2.31
H 3.40 -1.28 1.74
H 0.76 0.57 -2.20

17
NCc1ccc(O)nc1 conformer 4, 0.218 eV
N 0.63 -2.63 0.92
C -0.57 -1.93 0.47
C -0.38 -0.47 0.15
C 0.16 -0.04 -1.06
C 0.36 1.31 -1.29
C 0.03 2.20 -0.27
O 0.21 3.54 -0.40
N -0.48 1.83 0.89
C -0.68 0.52 1.08
H 1.00 -2.18 1.75
H 1.36 -2.56 0.22
H -0.95 -2.45 -0.41
H -1.33 -2.03 1.24
H 0.40 -0.76 -1.84
H 0.77 1.66 -2.23
H 0.58 3.72 -1.27
H -1.11 0.25 2.04

NCc1ccc([N+](=O)[O-])cn1:

conformer,shape,relative energy (eV)
1,H12-N1-C2-C3 -76°; N1-C2-C3-C4 -19°; C5-C6-N7-O8 2°,0.000
2,H12-N1-C2-C3 -54°; N1-C2-C3-C4 -131°; C5-C6-N7-O8 179°,0.012

18
NCc1ccc([N+](=O)[O-])cn1 conformer 1, 0.000 eV
N -0.22 -3.08 -0.10
C -0.46 -2.02 -1.07
C -0.19 -0.65 -0.49
C -0.16 -0.43 0.89
C 0.07 0.86 1.35
C 0.24 1.85 0.41
N 0.48 3.23 0.84
O 0.57 3.43 2.04
O 0.59 4.08 -0.03
C 0.19 1.56 -0.95
N -0.02 0.32 -1.39
H 0.78 -3.24 0.01
H -0.61 -3.95 -0.43
H -1.51 -2.05 -1.36
H 0.13 -2.10 -1.99
H -0.30 -1.26 1.56
H 0.11 1.09 2.40
H 0.32 2.34 -1.68

18
NCc1ccc([N+](=O)[O-])cn1 conformer 2, 0.012 eV
N -1.48 1.82 -2.20
C -1.89 0.77 -1.28
C -0.78 0.22 -0.41
C -0.55 -1.15 -0.28
C 0.48 -1.59 0.53
C 1.23 -0.63 1.18
N 2.33 -1.03 2.05
O 2.98 -0.15 2.59
O 2.54 -2.23 2.17
C 0.95 0.72 1.01
N -0.04 1.14 0.23
H -1.02 2.55 -1.67
H -0.80 1.46 -2.85
H -2.67 1.17 -0.63
H -2.34 -0.05 -1.85
H -1.18 -1.85 -0.81
H 0.70 -2.64 0.67
H 1.54 1.47 1.52

Nc1ccc(C2CC2)cn1:

conformer,shape,relative energy (eV)
1,H11-N1-C2-C3 164°; C4-C5-C6-C7 37°,0.000
2,H11-N1-C2-C3 -31°; C4-C5-C6-C7 -146°,0.021

Nc1ccc(Cc2ccccc2)nc1:

conformer,shape,relative energy (eV)
1,H15-N1-C2-C3 28°; C4-C5-C6-C7 -87°; C5-C6-C7-C8 112°,0.000
2,H15-N1-C2-C3 31°; C4-C5-C6-C7 85°; C5-C6-C7-C8 66°,0.002
3,H15-N1-C2-C3 -31°; C4-C5-C6-C7 65°; C5-C6-C7-C8 64°,0.005
4,H15-N1-C2-C3 -30°; C4-C5-C6-C7 -57°; C5-C6-C7-C8 122°,0.008
5,H15-N1-C2-C3 -29°; C4-C5-C6-C7 -98°; C5-C6-C7-C8 27°,0.042